Conformers of CC(=O)O[C@H]1CC[C@H](C#N)CC1 (calculated, gas phase, atoms numbered as in the SMILES, hydrogens last, ±0.004 eV)

conformer,shape,relative energy (eV)
1,C1-C2-O4-C5 179°; C2-O4-C5-C6 158°; O4 on C5 axial; C9 on C8 axial,0.000
2,C1-C2-O4-C5 -180°; C2-O4-C5-C6 81°; O4 on C5 equatorial; C9 on C8 equatorial,0.016
3,C1-C2-O4-C5 -179°; C2-O4-C5-C6 80°,0.252
4,C1-C2-O4-C5 -179°; C2-O4-C5-C6 76°,0.259
5,C1-C2-O4-C5 180°; C2-O4-C5-C6 81°,0.263